## Computed bonds broken and formed (gas phase, 298.15 K, bond dissociation enthalpies in kJ/mol, ±2 kJ/mol)

CC(=O)CNS(=O)(=O)CC(C)C + Br -> CC(=O)CNS(=O)(=O)CC(C)Br + C; broken C-C in CC(=O)CNS(=O)(=O)CC(C)C 362, Br-H in Br 365; formed C-Br in CC(=O)CNS(=O)(=O)CC(C)Br 283, C-H in C 438; ΔH 727 - 721 = 6 kJ/mol